Calculated geometry and vibrations (isolated molecules, Å, at the energy minimum):

**C[C@]1(N)CCS[C@@](O)(F)[C@@H]1Sc1oncc1CCl, C10H14ClFN2O2S2**

Frequencies (harmonic, cm-1): 12, 22, 47, 56, 100, 110, 126, 155, 200, 214, 230, 242, 264, 267, 290, 295, 312, 331, 350, 374, 393, 404, 412, 445, 472, 499, 524, 531, 606, 636, 667, 704, 719, 751, 763, 781, 813, 886, 897, 900, 914, 928, 932, 949, 980, 994, 1018, 1034, 1046, 1079, 1100, 1153, 1155, 1169, 1177, 1200, 1216, 1226, 1254, 1280, 1305, 1306, 1318, 1377, 1384, 1397, 1412, 1424, 1472, 1481, 1482, 1494, 1499, 1514, 1647, 1663, 3032, 3048, 3067, 3088, 3090, 3094, 3119, 3122, 3158, 3159, 3249, 3480, 3564, 3793
Zero-point energy: 152.7 kcal/mol
Entropy at 298.15 K (vibrations below 60 cm^-1 counted as 60): 573.6 J/(mol K)
Rotational constants (GHz): 0.499, 0.237, 0.192

32
C10H14ClFN2O2S2
C -2.432 -0.510 1.367
C -1.441 -1.149 0.400
N -2.146 -1.355 -0.860
C -1.029 -2.543 0.889
C -0.179 -2.555 2.147
S 1.435 -1.790 1.869
C 0.804 -0.168 1.351
O 0.237 0.542 2.379
F 1.935 0.498 0.911
C -0.171 -0.274 0.182
S -0.634 1.413 -0.376
C 0.386 1.533 -1.775
O 0.057 0.821 -2.876
N 0.994 1.084 -3.873
C 1.829 1.946 -3.356
C 1.501 2.275 -2.013
C 2.201 3.176 -1.069
Cl 3.939 2.757 -0.952
H -2.007 -0.361 2.355
H -2.758 0.462 0.994
H -3.309 -1.151 1.435
H -1.526 -1.761 -1.552
H -2.453 -0.465 -1.235
H -1.949 -3.105 1.057
H -0.480 -3.048 0.090
H 0.042 -3.577 2.450
H -0.676 -2.060 2.980
H 0.836 0.492 3.132
H 0.394 -0.716 -0.638
H 2.657 2.295 -3.951
H 1.777 3.081 -0.074
H 2.164 4.213 -1.389

**C[C@]1(N)CCc2ccccc21, C10H13N**

Frequencies (harmonic, cm-1): 109, 126, 214, 246, 272, 290, 306, 355, 404, 448, 472, 549, 556, 568, 619, 721, 741, 774, 788, 841, 874, 889, 943, 958, 964, 986, 1000, 1001, 1040, 1068, 1106, 1133, 1159, 1171, 1185, 1207, 1222, 1263, 1294, 1320, 1334, 1351, 1379, 1408, 1482, 1491, 1495, 1501, 1502, 1518, 1634, 1649, 1660, 3028, 3035, 3039, 3089, 3099, 3104, 3128, 3174, 3182, 3193, 3203, 3487, 3577
Zero-point energy: 131.4 kcal/mol
Entropy at 298.15 K (vibrations below 60 cm^-1 counted as 60): 391.7 J/(mol K)
Rotational constants (GHz): 1.963, 1.001, 0.773

24
C10H13N
C -1.814 -0.008 -1.356
C -0.300 0.128 -1.217
N 0.136 1.189 -2.117
C 0.390 -1.246 -1.402
C 0.403 -1.893 -0.007
C 0.447 -0.694 0.906
C 0.793 -0.621 2.249
C 0.756 0.616 2.888
C 0.375 1.763 2.193
C 0.022 1.688 0.847
C 0.064 0.453 0.216
H -2.192 -0.799 -0.709
H -2.303 0.927 -1.087
H -2.078 -0.255 -2.387
H 1.144 1.280 -2.087
H -0.117 0.965 -3.072
H -0.103 -1.856 -2.160
H 1.418 -1.069 -1.723
H -0.509 -2.469 0.168
H 1.245 -2.569 0.139
H 1.097 -1.507 2.791
H 1.033 0.690 3.930
H 0.360 2.716 2.702
H -0.267 2.572 0.294

**C[C@]1(N)OC[C@]2(F)CC[C@H](N)C[C@]2(C(F)F)S1, C10H17F3N2OS**

Frequencies (harmonic, cm-1): 57, 86, 101, 130, 163, 177, 205, 222, 231, 246, 255, 262, 272, 282, 314, 319, 339, 373, 377, 396, 422, 445, 453, 455, 507, 516, 531, 583, 608, 642, 652, 772, 811, 829, 836, 852, 864, 905, 925, 945, 982, 997, 1002, 1020, 1043, 1084, 1097, 1110, 1125, 1130, 1140, 1150, 1158, 1180, 1206, 1230, 1242, 1260, 1290, 1318, 1324, 1342, 1358, 1366, 1380, 1387, 1392, 1412, 1419, 1424, 1440, 1485, 1488, 1490, 1497, 1507, 1512, 1659, 1674, 3021, 3041, 3048, 3050, 3051, 3089, 3100, 3109, 3130, 3135, 3140, 3147, 3162, 3486, 3525, 3576, 3612
Zero-point energy: 176.0 kcal/mol
Entropy at 298.15 K (vibrations below 60 cm^-1 counted as 60): 525.7 J/(mol K)
Rotational constants (GHz): 0.626, 0.372, 0.341

34
C10H17F3N2OS
C -1.714 -1.873 -2.783
C -1.677 -1.244 -1.409
N -2.971 -1.341 -0.788
O -1.295 0.095 -1.586
C -1.410 0.891 -0.431
C -0.688 0.379 0.825
F -1.669 -0.199 1.661
C -0.119 1.578 1.574
C 1.104 2.172 0.879
C 2.180 1.137 0.583
N 3.251 1.779 -0.173
C 1.575 -0.069 -0.150
C 0.363 -0.704 0.546
C 0.745 -1.446 1.833
F 1.676 -2.391 1.540
F 1.321 -0.631 2.760
S -0.310 -2.091 -0.471
H -0.796 -1.641 -3.314
H -2.566 -1.469 -3.328
H -1.812 -2.955 -2.704
H -3.407 -2.217 -1.038
H -2.908 -1.306 0.221
H -2.458 1.028 -0.155
H -1.001 1.854 -0.720
H 0.130 1.274 2.588
H -0.913 2.325 1.645
H 0.813 2.636 -0.069
H 1.528 2.967 1.490
H 2.616 0.806 1.524
H 4.024 1.140 -0.303
H 2.921 2.029 -1.098
H 1.244 0.256 -1.140
H 2.332 -0.838 -0.303
H -0.110 -1.931 2.295

**C[C@]1(N)S[C@H](CCO)[C@@](Br)(C#N)[C@@H]1OCCBr, C10H16Br2N2O2S**

Frequencies (harmonic, cm-1): 21, 40, 48, 57, 88, 95, 111, 120, 124, 135, 151, 171, 191, 218, 242, 245, 260, 282, 301, 314, 325, 370, 378, 391, 410, 447, 464, 489, 519, 545, 551, 668, 704, 724, 790, 800, 862, 865, 885, 908, 975, 1006, 1017, 1020, 1053, 1056, 1074, 1093, 1101, 1120, 1149, 1157, 1183, 1205, 1210, 1215, 1226, 1245, 1287, 1306, 1339, 1347, 1374, 1376, 1379, 1401, 1420, 1423, 1434, 1480, 1493, 1494, 1498, 1523, 1532, 1667, 2280, 2975, 3027, 3044, 3046, 3048, 3050, 3090, 3095, 3105, 3112, 3120, 3170, 3183, 3496, 3582, 3834
Zero-point energy: 163.6 kcal/mol
Entropy at 298.15 K (vibrations below 60 cm^-1 counted as 60): 617.7 J/(mol K)
Rotational constants (GHz): 0.442, 0.128, 0.121

33
C10H16Br2N2O2S
C 2.401 0.605 1.177
C 0.915 0.379 1.400
N 0.459 1.335 2.393
S 0.630 -1.395 1.861
C -0.610 -1.710 0.569
C -0.685 -3.196 0.259
C -1.699 -3.552 -0.819
O -2.994 -3.070 -0.492
C -0.230 -0.749 -0.566
Br 1.298 -1.383 -1.600
C -1.331 -0.573 -1.510
N -2.256 -0.441 -2.193
C 0.061 0.592 0.124
O 0.601 1.494 -0.793
C 0.294 2.858 -0.517
C 0.889 3.649 -1.654
Br 0.509 5.529 -1.379
H 2.944 0.347 2.087
H 2.777 -0.009 0.367
H 2.583 1.654 0.948
H -0.461 1.085 2.735
H 1.080 1.333 3.192
H -1.592 -1.383 0.919
H 0.300 -3.562 -0.032
H -0.963 -3.702 1.185
H -1.376 -3.169 -1.788
H -1.751 -4.638 -0.901
H -3.215 -2.361 -1.099
H -0.920 0.952 0.465
H -0.791 2.995 -0.481
H 0.713 3.167 0.441
H 1.968 3.546 -1.692
H 0.452 3.371 -2.607

**C[C@]1(N)SCC[C@H]1Cl, C5H10ClNS**

Frequencies (harmonic, cm-1): 76, 184, 207, 249, 266, 276, 319, 344, 398, 413, 504, 547, 673, 697, 763, 824, 871, 909, 976, 995, 1002, 1046, 1069, 1143, 1167, 1183, 1230, 1276, 1297, 1310, 1328, 1367, 1415, 1491, 1494, 1501, 1506, 1647, 3039, 3061, 3070, 3087, 3118, 3119, 3134, 3144, 3487, 3590
Zero-point energy: 94.1 kcal/mol
Entropy at 298.15 K (vibrations below 60 cm^-1 counted as 60): 381.9 J/(mol K)
Rotational constants (GHz): 2.114, 1.235, 0.947

18
C5H10ClNS
C -1.967 -0.849 -0.129
C -0.469 -0.638 0.005
N 0.206 -1.812 -0.517
S 0.008 -0.427 1.763
C 1.105 1.007 1.475
C 1.315 1.077 -0.030
C -0.033 0.709 -0.609
Cl -0.009 0.643 -2.395
H -2.220 -0.987 -1.181
H -2.265 -1.742 0.416
H -2.516 0.007 0.258
H 1.199 -1.773 -0.336
H 0.068 -1.872 -1.520
H 0.617 1.909 1.840
H 2.031 0.861 2.023
H 1.638 2.065 -0.354
H 2.061 0.351 -0.356
H -0.770 1.470 -0.353

**C[C@]1(N)SCC[C@@H]1Cl, C5H10ClNS**

Frequencies (harmonic, cm-1): 86, 176, 194, 218, 257, 287, 339, 357, 396, 442, 511, 590, 611, 702, 776, 833, 868, 904, 945, 991, 1017, 1047, 1052, 1124, 1160, 1186, 1207, 1272, 1292, 1306, 1345, 1358, 1416, 1487, 1497, 1500, 1500, 1670, 3045, 3054, 3080, 3115, 3115, 3130, 3138, 3171, 3508, 3588
Zero-point energy: 94.2 kcal/mol
Entropy at 298.15 K (vibrations below 60 cm^-1 counted as 60): 381.1 J/(mol K)
Rotational constants (GHz): 1.774, 1.418, 1.137

18
C5H10ClNS
C 0.093 1.109 1.831
C 0.371 0.373 0.534
N 1.744 -0.113 0.577
S 0.018 1.478 -0.911
C -0.729 0.161 -1.926
C -0.440 -1.152 -1.204
C -0.516 -0.857 0.282
Cl -2.229 -0.571 0.727
H 0.760 1.967 1.914
H 0.281 0.443 2.673
H -0.931 1.463 1.870
H 2.348 0.620 0.927
H 2.075 -0.328 -0.354
H -1.800 0.336 -1.994
H -0.299 0.183 -2.924
H -1.140 -1.933 -1.493
H 0.568 -1.500 -1.435
H -0.173 -1.678 0.905